Distorted molecules: calculated positions (Å) and forces (kJ/mol/Å, ±0.9); atoms in the order of the SMILES, hydrogens last

CC(=O)N/C=C/[C@H](Br)C=O

Energy above the relaxed shape: 277.0 kJ/mol

atom x y z Fx Fy Fz
C1 -2.765 1.814 1.454 1.6 0.9 -0.8
C2 -1.513 0.985 1.557 -7.0 1.7 6.5
O3 -1.101 0.539 2.607 1.6 -0.5 -1.7
N4 -0.874 0.741 0.362 0.0 -8.5 -1.0
C5 0.265 -0.044 0.283 -17.8 18.2 -9.1
C6 0.897 -0.332 -0.859 -27.4 106.8 109.6
C7 2.096 -1.185 -0.870 -147.1 348.4 144.0
Br8 3.735 -0.141 -1.281 -30.6 -30.8 -7.8
C9 1.843 -2.050 -1.950 1457.0 -343.6 880.4
O10 1.239 -2.357 -2.774 -1088.7 -198.6 -1125.3
H11 -2.828 2.456 2.328 -0.4 -0.9 -1.2
H12 -3.624 1.145 1.460 -0.1 0.1 0.4
H13 -2.799 2.417 0.549 0.1 -0.1 0.7
H14 -1.257 1.129 -0.482 0.2 0.9 1.2
H15 0.597 -0.405 1.246 3.2 0.7 2.3
H16 0.542 0.034 -1.814 -1.2 3.8 -0.3
H17 2.308 -1.625 0.103 -5.1 -44.9 -48.3
H18 2.979 -2.920 -1.926 -138.3 146.5 50.5

CS(=O)(=O)O[C@H]1CCC[C@H]1C(N)=O

Energy above the relaxed shape: 195.7 kJ/mol

atom x y z Fx Fy Fz
C1 -0.528 -0.031 -3.596 -110.8 298.5 -187.1
S2 -1.228 -0.390 -2.077 130.2 -345.6 191.4
O3 -1.517 -1.832 -1.994 -27.5 261.8 -32.7
O4 -2.170 0.599 -1.672 -53.9 -6.4 -36.5
O5 0.105 -0.164 -1.239 24.8 -46.2 115.8
C6 0.143 -0.709 0.195 -182.3 -105.2 -215.7
C7 1.501 -0.975 0.642 398.6 120.0 -69.0
C8 1.475 -1.021 2.134 -154.9 126.1 226.2
C9 0.013 -0.358 2.495 109.9 -219.5 -169.0
C10 -0.488 0.287 1.153 471.8 -438.6 179.2
C11 0.022 1.582 0.956 313.6 74.8 314.7
N12 -0.691 2.363 0.282 -406.9 579.7 -533.9
O13 1.015 1.981 1.548 128.3 -6.4 18.7
H14 0.273 -0.667 -3.913 3.0 -57.8 11.2
H15 -1.400 0.035 -4.335 127.6 -36.8 85.3
H16 -0.135 1.039 -3.511 -45.3 -136.6 -7.2
H17 -0.368 -1.710 0.159 -18.4 117.8 2.8
H18 2.199 -0.136 0.303 -95.2 -85.3 40.6
H19 1.999 -1.884 0.319 -48.5 -14.1 -70.5
H20 1.533 -2.034 2.555 -16.8 23.3 -29.0
H21 2.246 -0.425 2.664 -31.8 -27.5 -72.7
H22 -0.615 -1.215 2.795 -10.7 58.8 -27.1
H23 0.070 0.320 3.275 13.3 128.6 133.0
H24 -1.446 0.178 1.137 -578.8 -9.0 -45.0
H25 -0.379 3.370 0.006 -46.2 -274.1 108.0
H26 -1.510 2.032 -0.268 106.8 19.8 68.5

C=C/C=C(\Oc1ccccc1)C(=O)C1CCC1

Energy above the relaxed shape: 205.9 kJ/mol

atom x y z Fx Fy Fz
C1 3.489 -3.598 -0.780 154.0 -195.2 -137.0
C2 2.367 -2.885 -0.709 -63.7 -121.8 -227.8
C3 2.123 -1.973 0.326 -266.1 68.2 -146.6
C4 1.026 -1.209 0.399 -229.5 36.1 -100.0
O5 -0.012 -1.409 -0.554 107.4 64.6 14.2
C6 -0.314 -0.297 -1.346 -357.3 -371.5 49.2
C7 -1.618 -0.357 -1.869 59.2 154.8 33.3
C8 -2.068 0.753 -2.552 -141.4 120.3 -240.7
C9 -1.246 1.862 -2.873 213.8 -108.7 143.5
C10 0.115 1.820 -2.312 -457.2 114.3 -284.5
C11 0.474 0.716 -1.639 225.7 124.3 73.6
C12 0.683 -0.197 1.456 513.9 -100.4 52.6
O13 1.707 0.152 2.079 -147.3 24.6 -10.4
C14 -0.628 0.265 1.770 -95.8 -63.4 -314.7
C15 -0.952 0.724 3.089 -285.4 -161.7 489.3
C16 -1.823 1.833 2.524 -20.2 237.4 244.1
C17 -0.969 1.723 1.310 -286.9 -182.3 -189.4
H18 3.750 -4.353 -1.642 -81.8 164.7 168.7
H19 4.264 -3.538 -0.016 -20.3 10.6 -8.5
H20 1.630 -3.022 -1.529 41.7 28.7 78.2
H21 2.847 -1.860 0.996 256.0 54.2 285.2
H22 -2.327 -1.100 -1.637 -25.2 -102.4 28.4
H23 -3.105 0.755 -3.050 152.2 -15.9 106.5
H24 -1.549 2.658 -3.549 -10.0 -13.0 37.8
H25 0.731 2.645 -2.552 86.1 40.8 12.5
H26 1.415 0.738 -1.223 207.8 -20.7 82.5
H27 -1.325 -0.464 1.339 -22.6 36.0 20.4
H28 -1.567 0.019 3.769 101.4 56.2 -103.1
H29 -0.115 0.982 3.716 40.4 64.7 -21.1
H30 -2.892 1.587 2.396 68.5 -23.8 -13.3
H31 -1.799 2.804 3.128 -1.7 -105.5 -95.3
H32 -0.137 2.285 1.286 275.7 197.2 24.7
H33 -1.506 1.839 0.381 8.6 -11.3 -52.3

O=C=C/C=C\B(O)O

Energy above the relaxed shape: 107.0 kJ/mol

atom x y z Fx Fy Fz
O1 0.836 3.852 -0.179 -93.7 -333.3 26.0
C2 0.505 2.703 -0.059 145.5 477.8 -38.1
C3 0.187 1.465 0.147 -122.8 -78.1 27.8
C4 0.432 0.415 -0.833 235.5 698.7 -74.1
C5 0.210 -0.795 -0.637 22.3 -784.3 -339.9
B6 -0.466 -1.542 0.501 -70.4 -37.2 159.6
O7 -0.299 -1.176 1.811 228.8 226.1 27.0
O8 -1.321 -2.604 0.361 18.9 27.8 -132.4
H9 -0.561 1.351 0.916 1.5 -14.7 32.9
H10 0.999 0.872 -1.670 -48.1 -94.9 10.5
H11 0.578 -1.487 -1.607 -105.3 150.7 251.9
H12 0.422 -0.432 1.907 -215.9 -225.4 -30.8
H13 -1.489 -2.738 -0.590 3.6 -13.2 79.5